# Bond lengths and angles, computed (isolated molecules, atoms numbered as in the SMILES, hydrogens last)

## CCO[C@@H]1O[C@@H](NO)[C@H]2[C@H](NC[C@@H]2C(C)(C)C)S1

bond,length (Å)
C1-C2,1.507
C2-O3,1.427
O3-C4,1.389
C4-O5,1.401
O5-C6,1.444
C6-N7,1.426
N7-O8,1.421
C6-C9,1.520
C9-C10,1.541
C10-N11,1.437
N11-C12,1.463
C12-C13,1.537
C13-C14,1.548
C14-C15,1.531
C14-C16,1.529
C14-C17,1.528
C10-S18,1.852
S18-C4,1.821
C13-C9,1.550
C1-H19,1.088
C1-H20,1.088
C1-H21,1.089
C2-H22,1.094
C2-H23,1.093
C4-H24,1.092
C6-H25,1.090
N7-H26,1.017
O8-H27,0.967
C9-H28,1.093
C10-H29,1.087
N11-H30,1.011
C12-H31,1.088
C12-H32,1.095
C13-H33,1.093
C15-H34,1.091
C15-H35,1.090
C15-H36,1.090
C16-H37,1.091
C16-H38,1.089
C16-H39,1.090
C17-H40,1.090
C17-H41,1.089
C17-H42,1.091

angle,value (degrees)
C1-C2-O3,107.8
C2-O3-C4,112.9
O3-C4-O5,113.1
O3-C4-S18,105.3
O5-C4-S18,111.7
C4-O5-C6,113.6
O5-C6-N7,108.9
O5-C6-C9,108.8
N7-C6-C9,110.9
C6-N7-O8,109.6
C6-C9-C10,111.2
C6-C9-C13,113.4
C10-C9-C13,105.9
C9-C10-N11,103.4

## CCO[C@@H]1O[C@@H]1OC

bond,length (Å)
C1-C2,1.507
C2-O3,1.427
O3-C4,1.360
C4-O5,1.434
O5-C6,1.432
C6-O7,1.361
O7-C8,1.420
C6-C4,1.451
C1-H9,1.088
C1-H10,1.088
C1-H11,1.089
C2-H12,1.092
C2-H13,1.095
C4-H14,1.087
C6-H15,1.088
C8-H16,1.093
C8-H17,1.090
C8-H18,1.085

angle,value (degrees)
C1-C2-O3,107.9
C2-O3-C4,111.9
O3-C4-O5,117.5
O3-C4-C6,118.8
O5-C4-C6,59.5
C4-O5-C6,60.8
O5-C6-O7,117.5
O5-C6-C4,59.7
O7-C6-C4,118.7
C6-O7-C8,111.6

## CCO[C@@H]1O[C@H]1OC

bond,length (Å)
C1-C2,1.507
C2-O3,1.428
O3-C4,1.364
C4-O5,1.433
O5-C6,1.432
C6-O7,1.365
O7-C8,1.421
C6-C4,1.444
C1-H9,1.088
C1-H10,1.088
C1-H11,1.089
C2-H12,1.094
C2-H13,1.092
C4-H14,1.086
C6-H15,1.086
C8-H16,1.093
C8-H17,1.085
C8-H18,1.090

angle,value (degrees)
C1-C2-O3,107.9
C2-O3-C4,111.9
O3-C4-O5,116.8
O3-C4-C6,119.0
O5-C4-C6,59.7
C4-O5-C6,60.5
O5-C6-O7,116.8
O5-C6-C4,59.8
O7-C6-C4,119.3
C6-O7-C8,111.4

## CCO[C@@H]1O[C@@H]2C[C@@H](C#N)CC[C@H]2[C@@H]1OC

bond,length (Å)
C1-C2,1.508
C2-O3,1.423
O3-C4,1.389
C4-O5,1.423
O5-C6,1.429
C6-C7,1.508
C7-C8,1.545
C8-C9,1.470
C9#N10,1.157
C8-C11,1.543
C11-C12,1.532
C12-C13,1.514
C13-C14,1.511
C14-O15,1.395
O15-C16,1.412
C14-C4,1.548
C13-C6,1.511
C1-H17,1.089
C1-H18,1.088
C1-H19,1.088
C2-H20,1.091
C2-H21,1.096
C4-H22,1.094
C6-H23,1.098
C7-H24,1.091
C7-H25,1.089
C8-H26,1.091
C11-H27,1.092
C11-H28,1.089
C12-H29,1.089
C12-H30,1.094
C13-H31,1.095
C14-H32,1.100
C16-H33,1.094
C16-H34,1.092
C16-H35,1.086

angle,value (degrees)
C1-C2-O3,107.9
C2-O3-C4,112.7
O3-C4-O5,111.6
O3-C4-C14,108.3
O5-C4-C14,105.4
C4-O5-C6,108.9
O5-C6-C7,114.4
O5-C6-C13,105.5
C7-C6-C13,111.2
C6-C7-C8,107.6
C7-C8-C9,110.1
C7-C8-C11,112.6
C9-C8-C11,109.7
C8-C9-N10,178.8